## Acidities (calculated, isolated molecules, 298.15 K, ±0.4 kcal/mol)

### NCCC(F)(F)F

| ion formed | atom | deprotonation enthalpy (kcal/mol) |
| --- | --- | --- |
| [NH-]CCC(F)(F)F | N | 388.2 |

### NCCC(N)CF

| ion formed | atom | deprotonation enthalpy (kcal/mol) |
| --- | --- | --- |
| [NH-]C(CF)CCN | N | 383.0 |
| [NH-]CCC(N)CF | N | 385.6 |